Enthalpies of isomers, calculated (isolated molecules, 298.15 K)

C5H7NO (±0.7 kJ/mol):

{"isomer": "COC/C=C\\C#N", "enthalpy_above_the_lowest_of_these_kj_per_mol": 4.2}
{"isomer": "COC/C=C/C#N", "enthalpy_above_the_lowest_of_these_kj_per_mol": 0.0}

C3H7NO6S (±2 kJ/mol):

{"isomer": "C[C@H](C[N+](=O)[O-])OS(=O)(=O)O", "enthalpy_above_the_lowest_of_these_kj_per_mol": 0.0}
{"isomer": "CS(=O)(=O)CC(O)(O)[N+](=O)[O-]", "enthalpy_above_the_lowest_of_these_kj_per_mol": 8.7}

C14H22F3NO2 (±1.3 kJ/mol):

{"isomer": "FC(F)(F)O[C@H]1C[C@H]2COCC[C@@]23CCCCN[C@H]3C1", "enthalpy_above_the_lowest_of_these_kj_per_mol": 14.6}
{"isomer": "FC(F)(F)O[C@H]1C[C@H]2COCC[C@]23CCCCN[C@@H]3C1", "enthalpy_above_the_lowest_of_these_kj_per_mol": 17.4}
{"isomer": "FC(F)(F)O[C@H]1C[C@@H]2COCC[C@]23CCCCN[C@H]3C1", "enthalpy_above_the_lowest_of_these_kj_per_mol": 40.1}
{"isomer": "FC(F)(F)O[C@H]1C[C@H]2COCC[C@]23CCCCN[C@H]3C1", "enthalpy_above_the_lowest_of_these_kj_per_mol": 0.0}

C7H10BN3O3 (±3 kJ/mol):

{"isomer": "C=COB(O)[C@H](O)Cc1cncnn1", "enthalpy_above_the_lowest_of_these_kj_per_mol": 117.3}
{"isomer": "OB(O)c1nnc2c(n1)OCCCC2", "enthalpy_above_the_lowest_of_these_kj_per_mol": 0.0}

C9H10ClNO (±2 kJ/mol):

{"isomer": "C/N=C(/CCl)Oc1ccccc1", "enthalpy_above_the_lowest_of_these_kj_per_mol": 145.2}
{"isomer": "CC(=O)NCc1ccc(Cl)cc1", "enthalpy_above_the_lowest_of_these_kj_per_mol": 20.9}
{"isomer": "N#CCCC[C@H](Cl)c1ccco1", "enthalpy_above_the_lowest_of_these_kj_per_mol": 146.0}
{"isomer": "NC(=O)CCc1ccc(Cl)cc1", "enthalpy_above_the_lowest_of_these_kj_per_mol": 0.0}

C7H10F3NO (±2 kJ/mol):

{"isomer": "C=C[C@H](N/C=C\\CO)C(F)(F)F", "enthalpy_above_the_lowest_of_these_kj_per_mol": 85.1}
{"isomer": "CC(=O)/C=C/N(C)CC(F)(F)F", "enthalpy_above_the_lowest_of_these_kj_per_mol": 0.0}
{"isomer": "CC(=O)CN(C)/C=C/C(F)(F)F", "enthalpy_above_the_lowest_of_these_kj_per_mol": 19.8}
{"isomer": "CN(/C=C/[C@H]1CO1)CC(F)(F)F", "enthalpy_above_the_lowest_of_these_kj_per_mol": 144.3}
{"isomer": "C=C[C@H](C)N/C=C\\OC(F)(F)F", "enthalpy_above_the_lowest_of_these_kj_per_mol": 74.4}
{"isomer": "C=C[C@H](N/C=C\\C)OC(F)(F)F", "enthalpy_above_the_lowest_of_these_kj_per_mol": 58.5}

C9H10O2S (±0.9 kJ/mol):

{"isomer": "C=C/C=C(\\C#CC)C(=O)[S@](C)=O", "enthalpy_above_the_lowest_of_these_kj_per_mol": 0.0}
{"isomer": "C=C/C=C(/C#CC)C(=O)[S@](C)=O", "enthalpy_above_the_lowest_of_these_kj_per_mol": 16.0}

C16H25N3O3 (±1.3 kJ/mol):

{"isomer": "CC(=O)c1c[nH]c(C)c1NC[C@H]1[C@@H]2NC[C@@H](O)[C@H]2CC[C@H]1O", "enthalpy_above_the_lowest_of_these_kj_per_mol": 0.0}
{"isomer": "CC(=O)c1c[nH]c(C)c1NC[C@H]1[C@@H]2NC[C@H](O)[C@H]2CC[C@H]1O", "enthalpy_above_the_lowest_of_these_kj_per_mol": 2.0}
{"isomer": "CC(=O)c1c[nH]c(C)c1NC[C@H]1[C@@H]2NC[C@H](O)[C@H]2CC[C@@H]1O", "enthalpy_above_the_lowest_of_these_kj_per_mol": 10.6}
{"isomer": "CC(=O)c1c[nH]c(C)c1NC[C@H]1[C@@H]2NC[C@@H](O)[C@H]2CC[C@@H]1O", "enthalpy_above_the_lowest_of_these_kj_per_mol": 5.7}